**Reaction enthalpies from bond strengths, computed (gas phase, 298.15 K, bond dissociation enthalpies in kJ/mol, machine-learned potential, ±1.9 kJ/mol)**

CNc1ncco1 + F (hydrogen fluoride) → CNF + c1cocn1
Broken: N-C in CNc1ncco1 470, F-H in F (hydrogen fluoride) 570
Formed: N-F in CNF 296, C-H in c1cocn1 499
ΔH = 1040 - 795 = 245 kJ/mol

CNc1ncn[nH]1 + Cl (hydrogen chloride) → ClCNc1ncn[nH]1 + [H][H] (hydrogen)
Broken: C-H in CNc1ncn[nH]1 388, Cl-H in Cl (hydrogen chloride) 431
Formed: C-Cl in ClCNc1ncn[nH]1 329, H-H in [H][H] (hydrogen) 435
ΔH = 819 - 764 = 55 kJ/mol